## Bonds broken and formed (calculated, gas phase, 298.15 K, bond dissociation enthalpies in kcal/mol, machine-learned potential, ±0.5 kcal/mol)

CC(C)(C)n1nccn1 + chloromethane, CCl → Cc1cnn(C(C)(C)C)n1 + hydrogen chloride, Cl
Broken: C-H in CC(C)(C)n1nccn1 119.4, C-Cl in chloromethane, CCl 83.6
Formed: C-C in Cc1cnn(C(C)(C)C)n1 111.1, H-Cl in hydrogen chloride, Cl 103.0
ΔH = 203.0 - 214.1 = -11.1 kcal/mol